# Conformers, calculated (gas phase, atoms numbered as in the SMILES, hydrogens last, from a machine-learned potential, ±0.004 eV)

## C[C@@H]1CC[C@@H](C)[C@]23[C@@H]1CCC[C@@H](S)[C@H]2COC[C@]3(Cl)NN

| conformer | shape | energy above the lowest (eV) |
| --- | --- | --- |
| 1 | C11-C12-S13-H42 57°; C17-C18-N20-N21 56°; C18-N20-N21-H49 -161° | 0.000 |
| 2 | C11-C12-S13-H42 54°; C17-C18-N20-N21 52°; C18-N20-N21-H49 37° | 0.116 |
| 3 | C11-C12-S13-H42 -63°; C17-C18-N20-N21 52°; C18-N20-N21-H49 37° | 0.124 |
| 4 | C11-C12-S13-H42 -64°; C17-C18-N20-N21 47°; C18-N20-N21-H49 -163° | 0.135 |
| 5 | C11-C12-S13-H42 55°; C17-C18-N20-N21 -36°; C18-N20-N21-H49 -144° | 0.149 |

## C[C@@H]1CC[C@@H](C)[C@]23[C@@H]1CCC[C@H](S)[C@@H]2COC[C@@]3(Cl)NN

| conformer | shape | energy above the lowest (eV) |
| --- | --- | --- |
| 1 | C11-C12-S13-H42 49°; C17-C18-N20-N21 -50°; C18-N20-N21-H49 163° | 0.000 |
| 2 | C11-C12-S13-H42 50°; C17-C18-N20-N21 -55°; C18-N20-N21-H49 -35° | 0.015 |
| 3 | C11-C12-S13-H42 -62°; C17-C18-N20-N21 -55°; C18-N20-N21-H49 -35° | 0.020 |

## C#CCCC(=S)OCCC=C

| conformer | shape | energy above the lowest (eV) |
| --- | --- | --- |
| 1 | C2-C3-C4-C5 -66°; C3-C4-C5-S6 113°; C4-C5-O7-C8 174°; C5-O7-C8-C9 -85°; O7-C8-C9-C10 -61° | 0.000 |
| 2 | C2-C3-C4-C5 179°; C3-C4-C5-S6 99°; C4-C5-O7-C8 174°; C5-O7-C8-C9 -83°; O7-C8-C9-C10 -57° | 0.007 |
| 3 | C2-C3-C4-C5 179°; C3-C4-C5-S6 110°; C4-C5-O7-C8 177°; C5-O7-C8-C9 -176°; O7-C8-C9-C10 64° | 0.008 |
| 4 | C2-C3-C4-C5 179°; C3-C4-C5-S6 102°; C4-C5-O7-C8 178°; C5-O7-C8-C9 -179°; O7-C8-C9-C10 63° | 0.016 |
| 5 | C2-C3-C4-C5 -179°; C3-C4-C5-S6 -99°; C4-C5-O7-C8 -177°; C5-O7-C8-C9 -179°; O7-C8-C9-C10 64° | 0.020 |

## CP(C)CC(=O)[C@@H](O)Cl

| conformer | shape | energy above the lowest (eV) |
| --- | --- | --- |
| 1 | C1-P2-C4-C5 -60°; P2-C4-C5-O6 79°; C4-C5-C7-O8 163°; C5-C7-O8-H19 23°; hydrogen bond O8-H···O6 2.04 Å | 0.000 |
| 2 | C1-P2-C4-C5 -77°; P2-C4-C5-O6 95°; C4-C5-C7-O8 164°; C5-C7-O8-H19 22°; hydrogen bond O8-H···O6 2.04 Å | 0.011 |
| 3 | C1-P2-C4-C5 66°; P2-C4-C5-O6 -50°; C4-C5-C7-O8 168°; C5-C7-O8-H19 20°; hydrogen bond O8-H···O6 2.01 Å | 0.069 |
| 4 | C1-P2-C4-C5 168°; P2-C4-C5-O6 76°; C4-C5-C7-O8 165°; C5-C7-O8-H19 22°; hydrogen bond O8-H···O6 2.03 Å | 0.082 |
| 5 | C1-P2-C4-C5 -179°; P2-C4-C5-O6 -59°; C4-C5-C7-O8 172°; C5-C7-O8-H19 19°; hydrogen bond O8-H···O6 2.02 Å | 0.083 |